# Calculated electron affinities of radicals (isolated molecules, 298.15 K, ±0.03 eV)

radical: anion, electron affinity (eV)
- O=C1[N]C(=O)C(Cc2ccccc2)N1: O=C1[N-]C(=O)C(Cc2ccccc2)N1, 4.066
- O=C1N[C](Cc2ccccc2)C(=O)N1: O=c1[nH]c(=O)[c-](Cc2ccccc2)[nH]1, 1.762
- O=C1[N]C(Cc2ccccc2)C(=O)N1: O=C1[N-]C(Cc2ccccc2)C(=O)N1, 3.298
- O=C1[N]C(=O)C(Cl)N1: O=C1[N-]C(=O)C(Cl)N1, 4.414
- O=C1N[C](Cl)C(=O)N1: O=c1[nH]c(=O)[c-](Cl)[nH]1, 2.031